# Reaction enthalpies from bond strengths (calculated, gas phase, 298.15 K, bond dissociation enthalpies in kJ/mol, from a machine-learned potential, ±2 kJ/mol)

C=COC(C=CC1CCC1)C(=O)OC + N (ammonia) → C=COC(C=CC1CCC1)C(N)=O + CO (methanol): ΔH 4 kJ/mol
  broken: C-O in C=COC(C=CC1CCC1)C(=O)OC 417, N-H in N (ammonia) 449
  formed: C-N in C=COC(C=CC1CCC1)C(N)=O 424, O-H in CO (methanol) 438

COc1cnc(C(C)=O)nc1 + OO (hydrogen peroxide) → CO (methanol) + COc1cnc(C(=O)O)nc1: ΔH -272 kJ/mol
  broken: C-C in COc1cnc(C(C)=O)nc1 365, O-O in OO (hydrogen peroxide) 210
  formed: C-O in CO (methanol) 384, C-O in COc1cnc(C(=O)O)nc1 463